Calculated enthalpies of isomers (gas phase, 298.15 K)

C15H21BrF2OS3 (±0.3 kcal/mol)

| isomer | relative enthalpy (kcal/mol) |
| --- | --- |
| C#C[C@]1(CO)C[C@@](SC)(S[C@H]2C[C@H](C)[C@@H](C(F)F)C[C@H]2Br)S1 | 0.0 |
| C#C[C@]1(CO)C[C@](SC)(S[C@H]2C[C@@H](C)[C@@H](C(F)F)C[C@@H]2Br)S1 | 2.8 |
| C#C[C@]1(CO)C[C@](SC)(S[C@@H]2C[C@H](C)[C@@H](C(F)F)C[C@H]2Br)S1 | 2.1 |
| C#C[C@]1(CO)C[C@](SC)(S[C@@H]2C[C@@H](C)[C@@H](C(F)F)C[C@H]2Br)S1 | 0.7 |

C7H11FN2O2Si (±0.6 kcal/mol)

| isomer | relative enthalpy (kcal/mol) |
| --- | --- |
| C[Si](C)(C)NC(=O)c1nocc1F | 0.0 |
| C[Si](C)(C)[C@H](F)C(=O)c1nnco1 | 16.8 |

C11H11FO2 (±0.6 kcal/mol)

| isomer | relative enthalpy (kcal/mol) |
| --- | --- |
| CC(C)C(=O)C(=O)c1ccc(F)cc1 | 0.0 |
| C/C=C/C(=O)OCc1ccc(F)cc1 | 1.2 |
| COC(=O)[C@H]1C[C@@H]1c1ccc(F)cc1 | 7.8 |

C10H16 (±0.2 kcal/mol)

| isomer | relative enthalpy (kcal/mol) |
| --- | --- |
| C=CC[C@H]1C[C@H]1/C=C\CC | 1.1 |
| C=CC[C@H]1C[C@@H]1/C=C\CC | 0.2 |
| C=CC[C@H]1C[C@H]1/C=C/CC | 0.0 |
| C=CC[C@H]1C[C@@H]1/C=C/CC | 0.8 |

C4H5F2NS (±0.4 kcal/mol)

| isomer | relative enthalpy (kcal/mol) |
| --- | --- |
| N#C[C@H](CS)C(F)F | 0.0 |
| FC(F)/C=C/C=N/S | 22.6 |

C9H13F3N4O (±0.3 kcal/mol)

| isomer | relative enthalpy (kcal/mol) |
| --- | --- |
| C[C@H](c1nnn(C(F)(F)F)n1)[C@H]1CC[C@@H](O)C1 | 0.2 |
| C[C@H](c1nnn(C(F)(F)F)n1)[C@H]1CC[C@H](O)C1 | 1.4 |
| C[C@H](c1nnn(C(F)(F)F)n1)[C@@H]1CC[C@H](O)C1 | 0.0 |
| C[C@H](c1nnn(C(F)(F)F)n1)[C@@H]1CC[C@@H](O)C1 | 1.2 |

C9H13F3O2 (±0.2 kcal/mol)

| isomer | relative enthalpy (kcal/mol) |
| --- | --- |
| FC(F)(F)O[C@]12CCCO[C@@H]1CCC2 | 3.3 |
| FC(F)(F)O[C@]12CCCO[C@H]1CCC2 | 0.0 |

C7H16 (±0.3 kcal/mol)

| isomer | relative enthalpy (kcal/mol) |
| --- | --- |
| CCC(C)(C)CC | 0.4 |
| CCCCCCC | 2.8 |
| CC(C)C(C)(C)C | 0.0 |